# Interaction energies, calculated (gas phase, molecules kept rigid in the shapes that they have in contact, zero with the same shapes far apart, from a machine-learned potential, ±0.1 kcal/mol)

## Cc1ccccc1 and CCCC, C···C

{"distance_angstrom": 3.26, "interaction_energy_kcal_per_mol": -1.5}
{"distance_angstrom": 3.46, "interaction_energy_kcal_per_mol": -2.8}
{"distance_angstrom": 3.66, "interaction_energy_kcal_per_mol": -3.1}
{"distance_angstrom": 3.86, "interaction_energy_kcal_per_mol": -2.9}
{"distance_angstrom": 4.06, "interaction_energy_kcal_per_mol": -2.5}
{"distance_angstrom": 4.36, "interaction_energy_kcal_per_mol": -1.9}
{"distance_angstrom": 4.66, "interaction_energy_kcal_per_mol": -1.4}
{"distance_angstrom": 5.16, "interaction_energy_kcal_per_mol": -0.8}
{"distance_angstrom": 5.66, "interaction_energy_kcal_per_mol": -0.5}
{"distance_angstrom": 6.66, "interaction_energy_kcal_per_mol": -0.2}
{"distance_angstrom": 7.66, "interaction_energy_kcal_per_mol": -0.1}
{"distance_angstrom": 9.66, "interaction_energy_kcal_per_mol": 0.0}

## [SiH3]C[C@@H]1CO1 and F, O···H

{"distance_angstrom": 1.26, "interaction_energy_kcal_per_mol": -1.2}
{"distance_angstrom": 1.46, "interaction_energy_kcal_per_mol": -9.3}
{"distance_angstrom": 1.66, "interaction_energy_kcal_per_mol": -10.9}
{"distance_angstrom": 1.86, "interaction_energy_kcal_per_mol": -10.1}
{"distance_angstrom": 2.06, "interaction_energy_kcal_per_mol": -8.6}
{"distance_angstrom": 2.36, "interaction_energy_kcal_per_mol": -6.3}
{"distance_angstrom": 2.66, "interaction_energy_kcal_per_mol": -4.5}
{"distance_angstrom": 3.16, "interaction_energy_kcal_per_mol": -2.5}
{"distance_angstrom": 3.66, "interaction_energy_kcal_per_mol": -1.5}
{"distance_angstrom": 4.66, "interaction_energy_kcal_per_mol": -0.6}
{"distance_angstrom": 5.66, "interaction_energy_kcal_per_mol": -0.3}
{"distance_angstrom": 7.66, "interaction_energy_kcal_per_mol": -0.1}

## C=CSC and Fc1ccccc1, S···C

{"distance_angstrom": 3.20, "interaction_energy_kcal_per_mol": -1.9}
{"distance_angstrom": 3.40, "interaction_energy_kcal_per_mol": -3.6}
{"distance_angstrom": 3.60, "interaction_energy_kcal_per_mol": -4.0}
{"distance_angstrom": 3.80, "interaction_energy_kcal_per_mol": -3.8}
{"distance_angstrom": 4.00, "interaction_energy_kcal_per_mol": -3.3}
{"distance_angstrom": 4.30, "interaction_energy_kcal_per_mol": -2.6}
{"distance_angstrom": 4.60, "interaction_energy_kcal_per_mol": -1.9}
{"distance_angstrom": 5.10, "interaction_energy_kcal_per_mol": -1.2}
{"distance_angstrom": 5.60, "interaction_energy_kcal_per_mol": -0.7}
{"distance_angstrom": 6.60, "interaction_energy_kcal_per_mol": -0.3}
{"distance_angstrom": 7.60, "interaction_energy_kcal_per_mol": -0.2}
{"distance_angstrom": 9.60, "interaction_energy_kcal_per_mol": -0.1}

## [C-]#[N+]CC(C)=O and C1CO1, C···O

{"distance_angstrom": 2.43, "interaction_energy_kcal_per_mol": -4.7}
{"distance_angstrom": 2.63, "interaction_energy_kcal_per_mol": -7.8}
{"distance_angstrom": 2.83, "interaction_energy_kcal_per_mol": -8.5}
{"distance_angstrom": 3.03, "interaction_energy_kcal_per_mol": -8.1}
{"distance_angstrom": 3.23, "interaction_energy_kcal_per_mol": -7.2}
{"distance_angstrom": 3.53, "interaction_energy_kcal_per_mol": -5.8}
{"distance_angstrom": 3.83, "interaction_energy_kcal_per_mol": -4.5}
{"distance_angstrom": 4.33, "interaction_energy_kcal_per_mol": -3.0}
{"distance_angstrom": 4.83, "interaction_energy_kcal_per_mol": -2.1}
{"distance_angstrom": 5.83, "interaction_energy_kcal_per_mol": -1.1}
{"distance_angstrom": 6.83, "interaction_energy_kcal_per_mol": -0.6}
{"distance_angstrom": 8.83, "interaction_energy_kcal_per_mol": -0.3}

## O and CC(N)=O, H···O

{"distance_angstrom": 1.46, "interaction_energy_kcal_per_mol": -3.9}
{"distance_angstrom": 1.66, "interaction_energy_kcal_per_mol": -9.4}
{"distance_angstrom": 1.86, "interaction_energy_kcal_per_mol": -10.7}
{"distance_angstrom": 2.06, "interaction_energy_kcal_per_mol": -10.0}
{"distance_angstrom": 2.26, "interaction_energy_kcal_per_mol": -8.7}
{"distance_angstrom": 2.56, "interaction_energy_kcal_per_mol": -6.5}
{"distance_angstrom": 2.86, "interaction_energy_kcal_per_mol": -4.8}
{"distance_angstrom": 3.36, "interaction_energy_kcal_per_mol": -2.8}
{"distance_angstrom": 3.86, "interaction_energy_kcal_per_mol": -1.7}
{"distance_angstrom": 4.86, "interaction_energy_kcal_per_mol": -0.8}
{"distance_angstrom": 5.86, "interaction_energy_kcal_per_mol": -0.4}
{"distance_angstrom": 7.86, "interaction_energy_kcal_per_mol": -0.2}

## SCCCl and CC(N)=O, S···C

{"distance_angstrom": 3.09, "interaction_energy_kcal_per_mol": -3.6}
{"distance_angstrom": 3.29, "interaction_energy_kcal_per_mol": -5.8}
{"distance_angstrom": 3.49, "interaction_energy_kcal_per_mol": -6.4}
{"distance_angstrom": 3.69, "interaction_energy_kcal_per_mol": -6.1}
{"distance_angstrom": 3.89, "interaction_energy_kcal_per_mol": -5.4}
{"distance_angstrom": 4.19, "interaction_energy_kcal_per_mol": -4.4}
{"distance_angstrom": 4.49, "interaction_energy_kcal_per_mol": -3.4}
{"distance_angstrom": 4.99, "interaction_energy_kcal_per_mol": -2.3}
{"distance_angstrom": 5.49, "interaction_energy_kcal_per_mol": -1.6}
{"distance_angstrom": 6.49, "interaction_energy_kcal_per_mol": -0.8}
{"distance_angstrom": 7.49, "interaction_energy_kcal_per_mol": -0.5}
{"distance_angstrom": 9.49, "interaction_energy_kcal_per_mol": -0.2}